Computed bond dissociation enthalpies (gas phase, 298.15 K, ±0.4 kcal/mol)

**C=CC=CC(=O)OC**

bond  radicals formed                          bond dissociation enthalpy (kcal/mol)
C-C   [CH]=C (vinyl radical) + [CH]=CC(=O)OC   118.1
C-H   C=CC=[C]C(=O)OC + [H] (hydrogen atom)    113.2
C-H   [CH]=CC=CC(=O)OC + [H] (hydrogen atom)   112.1
C-H   C=C[C]=CC(=O)OC + [H] (hydrogen atom)    110.3
C-C   [CH]=CC=C + CO[C]=O                      107.2
C-O   C=CC=C[C]=O + C[O] (methoxy radical)     99.7
C-H   [CH2]OC(=O)C=CC=C + [H] (hydrogen atom)  98.9
C-H   C=[C]C=CC(=O)OC + [H] (hydrogen atom)    98.8
C-O   C=CC=CC([O])=O + [CH3] (methyl radical)  87.9

**C=CC=CC(C)(C)C**

bond  radicals formed                            bond dissociation enthalpy (kcal/mol)
C-C   [CH]=C (vinyl radical) + [CH]=CC(C)(C)C    115.6
C-H   [CH]=CC=CC(C)(C)C + [H] (hydrogen atom)    111.7
C-H   C=CC=[C]C(C)(C)C + [H] (hydrogen atom)     108.8
C-H   [CH2]C(C)(C)C=CC=C + [H] (hydrogen atom)   102.2
C-H   C=[C]C=CC(C)(C)C + [H] (hydrogen atom)     102.1
C-H   C=C[C]=CC(C)(C)C + [H] (hydrogen atom)     101.2
C-C   [CH]=CC=C + C[C](C)C (tert-butyl radical)  98.9
C-C   C=CC=C[C](C)C + [CH3] (methyl radical)     67.9

**C=CC=CC(F)F**

bond  radicals formed                       bond dissociation enthalpy (kcal/mol)
C-C   [CH]=C (vinyl radical) + [CH]=CC(F)F  116.8
C-H   C=CC=[C]C(F)F + [H] (hydrogen atom)   113.2
C-H   [CH]=CC=CC(F)F + [H] (hydrogen atom)  111.9
C-C   [CH]=CC=C + F[CH]F                    105.9
C-H   C=C[C]=CC(F)F + [H] (hydrogen atom)   102.5
C-H   C=[C]C=CC(F)F + [H] (hydrogen atom)   101.9
C-F   C=CC=C[CH]F + [F] (fluorine atom)     100.1
C-H   C=CC=C[C](F)F + [H] (hydrogen atom)   85.0

**C=CC=CC1CC1**

bond  radicals formed                       bond dissociation enthalpy (kcal/mol)
C-C   [CH]=C (vinyl radical) + [CH]=CC1CC1  115.4
C-H   [CH]=CC=CC1CC1 + [H] (hydrogen atom)  112.4
C-C   [CH]=CC=C + [CH]1CC1                  110.9
C-H   C=CC=[C]C1CC1 + [H] (hydrogen atom)   107.3
C-H   C=CC=CC1[CH]C1 + [H] (hydrogen atom)  107.1
C-H   C=C[C]=CC1CC1 + [H] (hydrogen atom)   101.7
C-H   C=[C]C=CC1CC1 + [H] (hydrogen atom)   99.4
C-H   C=CC=C[C]1CC1 + [H] (hydrogen atom)   89.4